## Geometry and vibrations (calculated, isolated molecules, Å, at the energy minimum)

### CC(=O)NC(=O)/C=C/[C@@H](O)CN, C7H12N2O3

24
CC(=O)NC(=O)/C=C/[C@@H](O)CN
C 1.1236 -3.3693 -2.8550
C 2.1547 -2.7293 -1.9792
O 3.3004 -3.1118 -1.9005
N 1.7799 -1.6271 -1.2012
C 0.5512 -0.9942 -1.0944
O -0.4313 -1.3275 -1.7204
C 0.5619 0.1363 -0.1301
C -0.5306 0.8807 0.0421
C -0.6421 1.9948 1.0256
O -1.1974 3.1140 0.3715
C -1.5441 1.5870 2.1919
N -1.8145 2.7751 2.9988
H 0.2805 -3.7114 -2.2596
H 0.7250 -2.6473 -3.5633
H 1.5981 -4.1979 -3.3689
H 2.5429 -1.2712 -0.6475
H 1.4714 0.3447 0.4213
H -1.4140 0.6586 -0.5465
H 0.3536 2.2388 1.4198
H -1.6002 3.6365 1.0790
H -2.4903 1.2319 1.7834
H -1.0803 0.7649 2.7434
H -2.6472 2.6576 3.5564
H -1.0514 2.9664 3.6334

Harmonic vibrations (cm^-1): 25, 46, 72, 85, 97, 135, 169, 195, 235, 238, 252, 297, 366, 402, 409, 504, 554, 567, 580, 594, 666, 730, 778, 831, 845, 866, 932, 977, 1003, 1010, 1054, 1067, 1074, 1105, 1132, 1156, 1204, 1276, 1296, 1313, 1322, 1350, 1365, 1408, 1418, 1454, 1459, 1480, 1502, 1504, 1661, 1711, 1768, 1784, 2975, 3024, 3071, 3094, 3148, 3161, 3172, 3181, 3522, 3607, 3612, 3707
Zero-point energy: 518 kJ/mol
Entropy at 298.15 K (vibrations below 60 cm^-1 counted as 60): 483.8 J/(mol K)
Rotational constants (GHz): 2.879, 0.292, 0.284

### CC(=O)NC(=O)/C=C\[C@@H](O)CN, C7H12N2O3

24
CC(=O)NC(=O)/C=C\[C@@H](O)CN
C 0.0471 0.3629 3.6951
C -0.9795 -0.6816 3.3877
O -1.6197 -1.2612 4.2353
N -1.2220 -1.0106 2.0483
C -0.6277 -0.5293 0.8926
O 0.2441 0.3180 0.8939
C -1.1667 -1.1624 -0.3318
C -0.5858 -1.0767 -1.5345
C 0.6553 -0.3333 -1.9030
O 1.1854 -0.9575 -3.0572
C 0.3530 1.1327 -2.2103
N 1.5811 1.7363 -2.7273
H -0.2133 1.3034 3.2155
H 1.0170 0.0720 3.2996
H 0.0848 0.4756 4.7731
H -1.9213 -1.7296 1.9513
H -2.0698 -1.7506 -0.2302
H -1.0460 -1.5978 -2.3659
H 1.3741 -0.3676 -1.0800
H 1.7691 -0.2926 -3.4455
H -0.4022 1.1706 -2.9959
H -0.0410 1.6140 -1.3144
H 2.2001 1.9771 -1.9643
H 1.3840 2.5878 -3.2320

Harmonic vibrations (cm^-1): 26, 50, 65, 112, 121, 135, 179, 194, 244, 262, 301, 309, 372, 404, 452, 495, 548, 568, 575, 608, 666, 711, 788, 824, 838, 861, 939, 975, 983, 1012, 1043, 1067, 1068, 1088, 1132, 1166, 1187, 1246, 1300, 1307, 1328, 1356, 1392, 1418, 1421, 1459, 1466, 1480, 1500, 1507, 1658, 1691, 1755, 1783, 3036, 3047, 3070, 3101, 3147, 3162, 3179, 3181, 3516, 3606, 3608, 3730
Zero-point energy: 519 kJ/mol
Entropy at 298.15 K (vibrations below 60 cm^-1 counted as 60): 476.3 J/(mol K)
Rotational constants (GHz): 2.205, 0.389, 0.348